Enthalpies of isomers of C14H19N3O5S (computed, gas phase, 298.15 K, from a machine-learned potential, ±0.3 kcal/mol)

isomer,ΔH relative to the lowest isomer listed (kcal/mol)
C#C[C@](COC(C)=O)(C(N)=O)[C@H]1C[C@]1(CC(=O)N1C[C@@H]1S)NO,3.2
C#C[C@](COC(C)=O)(C(N)=O)[C@H]1C[C@@]1(CC(=O)N1C[C@H]1S)NO,1.3
C#C[C@](COC(C)=O)(C(N)=O)[C@H]1C[C@@]1(CC(=O)N1C[C@@H]1S)NO,0.8
C#C[C@](COC(C)=O)(C(N)=O)[C@@H]1C[C@]1(CC(=O)N1C[C@H]1S)NO,0.0